# Computed heats of reaction (isolated molecules, 298.15 K, ±0.02 eV)

| reaction | ΔH (eV) | ΔG (eV) |
| --- | --- | --- |
| NC1CCCS1 + OO (hydrogen peroxide) = NC1CCCS1=O + O (water) | -2.275 | -2.220 |
| NC1CCCS1 + ClCl (chlorine) = NC1SCCC1Cl + Cl (hydrogen chloride) | -1.318 | -1.278 |
| NC1CCCS1 + ClCl (chlorine) = NC1(Cl)CCCS1 + Cl (hydrogen chloride) | -1.371 | -1.340 |